Computed effects of one substituent (gas phase, 298.15 K, ±0.02 eV):

Bond dissociation enthalpy:

substituent: molecule; product; bond dissociation enthalpy (eV)
- methyl: CC(C=O)NC(=O)c1ccccc1; C[CH]C=O + [NH]C(=O)c1ccccc1; 3.736
- mercapto: O=CC(S)NC(=O)c1ccccc1; O=C[CH]S + [NH]C(=O)c1ccccc1; 3.331
- acetyl: CC(=O)C(C=O)NC(=O)c1ccccc1; CC(=O)[CH]C=O + [NH]C(=O)c1ccccc1; 3.761
- dimethylamino: CN(C)C(C=O)NC(=O)c1ccccc1; CN(C)[CH]C=O + [NH]C(=O)c1ccccc1; 3.247
- cyclopropyl: O=CC(NC(=O)c1ccccc1)C1CC1; O=C[CH]C1CC1 + [NH]C(=O)c1ccccc1; 3.628
- methoxy: COC(C=O)NC(=O)c1ccccc1; CO[CH]C=O + [NH]C(=O)c1ccccc1; 3.596
- carbamoyl: NC(=O)C(C=O)NC(=O)c1ccccc1; NC(=O)[CH]C=O + [NH]C(=O)c1ccccc1; 3.787
- hydroxymethyl: O=CC(CO)NC(=O)c1ccccc1; O=C[CH]CO + [NH]C(=O)c1ccccc1; 3.853
- vinyl: C=CC(C=O)NC(=O)c1ccccc1; C=C[CH]C=O + [NH]C(=O)c1ccccc1; 3.267
- isopropyl: CC(C)C(C=O)NC(=O)c1ccccc1; CC(C)[CH]C=O + [NH]C(=O)c1ccccc1; 3.777
- ethyl: CCC(C=O)NC(=O)c1ccccc1; CC[CH]C=O + [NH]C(=O)c1ccccc1; 3.779
- formyl: O=CC(C=O)NC(=O)c1ccccc1; O=C[CH]C=O + [NH]C(=O)c1ccccc1; 3.703
- chloro: O=CC(Cl)NC(=O)c1ccccc1; O=C[CH]Cl + [NH]C(=O)c1ccccc1; 3.703
- ethynyl: C#CC(C=O)NC(=O)c1ccccc1; C#C[CH]C=O + [NH]C(=O)c1ccccc1; 3.275
- H: O=CCNC(=O)c1ccccc1; [CH2]C=O + [NH]C(=O)c1ccccc1; 3.831
- acetoxy: CC(=O)OC(C=O)NC(=O)c1ccccc1; CC(=O)O[CH]C=O + [NH]C(=O)c1ccccc1; 3.762
- fluoro: O=CC(F)NC(=O)c1ccccc1; O=C[CH]F + [NH]C(=O)c1ccccc1; 3.845
- methoxycarbonyl: COC(=O)C(C=O)NC(=O)c1ccccc1; COC(=O)[CH]C=O + [NH]C(=O)c1ccccc1; 3.700
- bromo: O=CC(Br)NC(=O)c1ccccc1; O=C[CH]Br + [NH]C(=O)c1ccccc1; 3.824
- nitro: O=CC(NC(=O)c1ccccc1)[N+](=O)[O-]; O=C[CH][N+](=O)[O-] + [NH]C(=O)c1ccccc1; 3.951
- aminomethyl: NCC(C=O)NC(=O)c1ccccc1; NC[CH]C=O + [NH]C(=O)c1ccccc1; 3.850
- cyano: N#CC(C=O)NC(=O)c1ccccc1; N#C[CH]C=O + [NH]C(=O)c1ccccc1; 3.448
- carboxy: O=CC(NC(=O)c1ccccc1)C(=O)O; O=C[CH]C(=O)O + [NH]C(=O)c1ccccc1; 3.798
- tert-butyl: CC(C)(C)C(C=O)NC(=O)c1ccccc1; CC(C)(C)[CH]C=O + [NH]C(=O)c1ccccc1; 3.790
- acetamido: CC(=O)NC(C=O)NC(=O)c1ccccc1; CC(=O)N[CH]C=O + [NH]C(=O)c1ccccc1; 3.380
- phenyl: O=CC(NC(=O)c1ccccc1)c1ccccc1; O=C[CH]c1ccccc1 + [NH]C(=O)c1ccccc1; 3.397
- methylthio: CSC(C=O)NC(=O)c1ccccc1; CS[CH]C=O + [NH]C(=O)c1ccccc1; 3.418
- trifluoromethyl: O=CC(NC(=O)c1ccccc1)C(F)(F)F; O=C[CH]C(F)(F)F + [NH]C(=O)c1ccccc1; 3.900
- methylsulfonyl: CS(=O)(=O)C(C=O)NC(=O)c1ccccc1; CS(=O)(=O)[CH]C=O + [NH]C(=O)c1ccccc1; 4.050
- amino: NC(C=O)NC(=O)c1ccccc1; N[CH]C=O + [NH]C(=O)c1ccccc1; 3.227
- hydroxy: O=CC(O)NC(=O)c1ccccc1; O=C[CH]O + [NH]C(=O)c1ccccc1; 3.421

Deprotonation enthalpy:

substituent: molecule; product; deprotonation enthalpy (eV)
- mercapto: O=C(NCS)NCC1CC1; O=C([N-]CC1CC1)NCS; 15.323
- carboxy: O=C(O)CNC(=O)NCC1CC1; O=C(O)CNC(=O)[N-]CC1CC1; 14.716
- acetyl: CC(=O)CNC(=O)NCC1CC1; CC(=O)CNC(=O)[N-]CC1CC1; 15.343
- hydroxy: O=C(NCO)NCC1CC1; O=C([N-]CC1CC1)NCO; 15.348
- tert-butyl: CC(C)(C)CNC(=O)NCC1CC1; CC(C)(C)CNC(=O)[N-]CC1CC1; 15.546
- phenyl: O=C(NCc1ccccc1)NCC1CC1; O=C([N-]CC1CC1)NCc1ccccc1; 15.474
- methylsulfonyl: CS(=O)(=O)CNC(=O)NCC1CC1; CS(=O)(=O)CNC(=O)[N-]CC1CC1; 14.932
- dimethylamino: CN(C)CNC(=O)NCC1CC1; CN(C)CNC(=O)[N-]CC1CC1; 15.555
- methylthio: CSCNC(=O)NCC1CC1; CSCNC(=O)[N-]CC1CC1; 15.315
- methoxycarbonyl: COC(=O)CNC(=O)NCC1CC1; COC(=O)CNC(=O)[N-]CC1CC1; 15.514
- formyl: O=CCNC(=O)NCC1CC1; O=CCNC(=O)[N-]CC1CC1; 15.281
- isopropyl: CC(C)CNC(=O)NCC1CC1; CC(C)CNC(=O)[N-]CC1CC1; 15.546
- methoxy: COCNC(=O)NCC1CC1; COCNC(=O)[N-]CC1CC1; 15.401
- amino: NCNC(=O)NCC1CC1; NCNC(=O)[N-]CC1CC1; 15.489
- H: CNC(=O)NCC1CC1; CNC(=O)[N-]CC1CC1; 15.608
- nitro: O=C(NCC1CC1)NC[N+](=O)[O-]; O=C([N-]CC1CC1)NC[N+](=O)[O-]; 15.039
- vinyl: C=CCNC(=O)NCC1CC1; C=CCNC(=O)[N-]CC1CC1; 15.491
- cyano: N#CCNC(=O)NCC1CC1; N#CCNC(=O)[N-]CC1CC1; 15.089
- acetamido: CC(=O)NCNC(=O)NCC1CC1; CC(=O)NCNC(=O)[N-]CC1CC1; 15.263
- cyclopropyl: O=C(NCC1CC1)NCC1CC1; O=C([N-]CC1CC1)NCC1CC1; 15.568
- chloro: O=C(NCCl)NCC1CC1; O=C([N-]CC1CC1)NCCl; 15.210
- acetoxy: CC(=O)OCNC(=O)NCC1CC1; CC(=O)OCNC(=O)[N-]CC1CC1; 15.342
- benzyl: O=C(NCCc1ccccc1)NCC1CC1; O=C([N-]CC1CC1)NCCc1ccccc1; 15.433
- trifluoromethyl: O=C(NCC1CC1)NCC(F)(F)F; O=C([N-]CC1CC1)NCC(F)(F)F; 15.267
- aminomethyl: NCCNC(=O)NCC1CC1; NCCNC(=O)[N-]CC1CC1; 15.482
- methyl: CCNC(=O)NCC1CC1; CCNC(=O)[N-]CC1CC1; 15.588
- ethyl: CCCNC(=O)NCC1CC1; CCCNC(=O)[N-]CC1CC1; 15.571
- ethynyl: C#CCNC(=O)NCC1CC1; C#CCNC(=O)[N-]CC1CC1; 15.397
- carbamoyl: NC(=O)CNC(=O)NCC1CC1; NC(=O)CNC(=O)[N-]CC1CC1; 15.153
- hydroxymethyl: O=C(NCCO)NCC1CC1; O=C([N-]CC1CC1)NCCO; 15.106
- fluoro: O=C(NCF)NCC1CC1; O=C([N-]CC1CC1)NCF; 15.340

Hydrogenation of the C#C bond to C=C with [H][H]:

substituent: molecule; product; reaction enthalpy (eV)
- carboxy: CC(=O)CC#CCC(=O)O; CC(=O)CC=CCC(=O)O; -1.762
- hydroxy: CC(=O)CC#CCO; CC(=O)CC=CCO; -1.818
- tert-butyl: CC(=O)CC#CCC(C)(C)C; CC(=O)CC=CCC(C)(C)C; -1.651
- cyano: CC(=O)CC#CCC#N; CC(=O)CC=CCC#N; -1.856
- H: CC#CCC(C)=O; CC=CCC(C)=O; -1.686
- carbamoyl: CC(=O)CC#CCC(N)=O; CC(=O)CC=CCC(N)=O; -1.696
- methoxy: COCC#CCC(C)=O; COCC=CCC(C)=O; -1.784
- vinyl: C=CCC#CCC(C)=O; C=CCC=CCC(C)=O; -1.702
- phenyl: CC(=O)CC#CCc1ccccc1; CC(=O)CC=CCc1ccccc1; -1.731
- dimethylamino: CC(=O)CC#CCN(C)C; CC(=O)CC=CCN(C)C; -1.734
- trifluoromethyl: CC(=O)CC#CCC(F)(F)F; CC(=O)CC=CCC(F)(F)F; -1.797
- bromo: CC(=O)CC#CCBr; CC(=O)CC=CCBr; -1.825
- methoxycarbonyl: COC(=O)CC#CCC(C)=O; COC(=O)CC=CCC(C)=O; -1.758
- fluoro: CC(=O)CC#CCF; CC(=O)CC=CCF; -1.838
- methyl: CCC#CCC(C)=O; CCC=CCC(C)=O; -1.694
- aminomethyl: CC(=O)CC#CCCN; CC(=O)CC=CCCN; -1.724
- isopropyl: CC(=O)CC#CCC(C)C; CC(=O)CC=CCC(C)C; -1.677
- formyl: CC(=O)CC#CCC=O; CC(=O)CC=CCC=O; -1.768
- methylsulfonyl: CC(=O)CC#CCS(C)(=O)=O; CC(=O)CC=CCS(C)(=O)=O; -1.834
- acetoxy: CC(=O)CC#CCOC(C)=O; CC(=O)CC=CCOC(C)=O; -1.812
- chloro: CC(=O)CC#CCCl; CC(=O)CC=CCCl; -1.841
- acetyl: CC(=O)CC#CCC(C)=O; CC(=O)CC=CCC(C)=O; -1.759
- ethyl: CCCC#CCC(C)=O; CCCC=CCC(C)=O; -1.685
- amino: CC(=O)CC#CCN; CC(=O)CC=CCN; -1.748
- cyclopropyl: CC(=O)CC#CCC1CC1; CC(=O)CC=CCC1CC1; -1.697
- hydroxymethyl: CC(=O)CC#CCCO; CC(=O)CC=CCCO; -1.714
- nitro: CC(=O)CC#CC[N+](=O)[O-]; CC(=O)CC=CC[N+](=O)[O-]; -1.857
- methylthio: CSCC#CCC(C)=O; CSCC=CCC(C)=O; -1.804
- acetamido: CC(=O)CC#CCNC(C)=O; CC(=O)CC=CCNC(C)=O; -1.868
- mercapto: CC(=O)CC#CCS; CC(=O)CC=CCS; -1.803
- benzyl: CC(=O)CC#CCCc1ccccc1; CC(=O)CC=CCCc1ccccc1; -1.693